**Computed proton affinities (gas phase, 298.15 K, ±2 kJ/mol)**

COn1cccc1

ion formed: atom, proton affinity (kJ/mol)
C[OH+]n1cccc1: O, 735.0

CC(=O)CC#N

CC(=O)CC#[NH+]: N, 786.5
CC(=[OH+])CC#N: O, 768.9

NC(=O)CC(=O)C=CO

NC(=[OH+])CC(=O)C=CO: O, 903.9
NC(=O)CC(=[OH+])C=CO: O, 892.7

N#CC1CC(Cl)CCC1S

[NH+]#CC1CC(Cl)CCC1S: N, 801.3
N#CC1CC(Cl)CCC1[SH2+]: S, 773.5

O=C(CO)C1CC1

OCC(=[OH+])C1CC1: O, 857.7

COC1CC(C(C)C)CCC1=O

COC1CC(C(C)C)CCC1=[OH+]: O, 878.6
C[OH+]C1CC(C(C)C)CCC1=O: O, 863.2

CCCC(COC(C)=O)N(C)C

CCCC(COC(C)=O)[NH+](C)C: N, 996.8